**Computed bond strengths of C=COC[N+](=O)[O-] (isolated molecules, 298.15 K, from a machine-learned potential, ±0.4 kcal/mol)**

| bond | radicals formed | bond dissociation enthalpy (kcal/mol) |
| --- | --- | --- |
| C-H | [CH]=COC[N+](=O)[O-] + hydrogen atom ([H]) | 112.9 |
| C-H | C=[C]OC[N+](=O)[O-] + hydrogen atom ([H]) | 111.0 |
| C-O | vinyl radical ([CH]=C) + [O]C[N+](=O)[O-] | 100.0 |
| C-H | C=CO[CH][N+](=O)[O-] + hydrogen atom ([H]) | 95.3 |
| C-O | C=C[O] + [CH2][N+](=O)[O-] | 64.0 |
| C-N | [CH2]OC=C + O=[N+][O-] | 57.9 |